Conformers (calculated, isolated molecules, atoms numbered as in the SMILES, hydrogens last, ±0.1 kcal/mol):

**CO/C(=C\c1ccccc1C(=O)O)OC(=O)C1CCCCC1**

conformer: shape | energy above the lowest (kcal/mol)
- 1: C1-O2-C3-C4 -149°; C3-C4-C5-C6 -39°; C9-C10-C11-O12 12°; C10-C11-O13-H31 180°; O2-C3-O14-C15 74°; C15 on C17 equatorial | 0.00
- 2: C1-O2-C3-C4 -143°; C3-C4-C5-C6 -142°; C9-C10-C11-O12 -135°; C10-C11-O13-H31 -174°; O2-C3-O14-C15 -106°; C15 on C17 axial | 1.42
- 3: C1-O2-C3-C4 -24°; C3-C4-C5-C6 111°; C9-C10-C11-O12 23°; C10-C11-O13-H31 179°; O2-C3-O14-C15 -73°; C15 on C17 axial | 2.27
- 4: C1-O2-C3-C4 149°; C3-C4-C5-C6 28°; C9-C10-C11-O12 158°; C10-C11-O13-H31 178°; O2-C3-O14-C15 101° | 4.13
- 5: C1-O2-C3-C4 56°; C3-C4-C5-C6 45°; C9-C10-C11-O12 -4°; C10-C11-O13-H31 179°; O2-C3-O14-C15 66° | 4.77

**CO/C(=C\c1ncccc1F)CO**

- 1: C1-O2-C3-C4 28°; C3-C4-C5-N6 28°; O2-C3-C12-O13 53°; C3-C12-O13-H23 -51° | 0.00
- 2: C1-O2-C3-C4 147°; C3-C4-C5-N6 138°; O2-C3-C12-O13 -51°; C3-C12-O13-H23 -54° | 0.50
- 3: C1-O2-C3-C4 -29°; C3-C4-C5-N6 139°; O2-C3-C12-O13 -54°; C3-C12-O13-H23 52° | 0.88
- 4: C1-O2-C3-C4 148°; C3-C4-C5-N6 -35°; O2-C3-C12-O13 78°; C3-C12-O13-H23 59° | 2.71
- 5: C1-O2-C3-C4 -138°; C3-C4-C5-N6 -137°; O2-C3-C12-O13 179°; C3-C12-O13-H23 62° | 2.73

**CO/C(=C/c1ncon1)[C@@H]1CCS[C@@H](Br)C1**

- 1: C1-O2-C3-C4 1°; C3-C4-C5-N6 14°; O2-C3-C10-C11 78°; C3 on C10 equatorial; Br15 on C14 axial | 0.00
- 2: C1-O2-C3-C4 0°; C3-C4-C5-N6 -164°; O2-C3-C10-C11 87°; C3 on C10 equatorial; Br15 on C14 axial | 0.03
- 3: C1-O2-C3-C4 1°; C3-C4-C5-N6 12°; O2-C3-C10-C11 72°; C3 on C10 equatorial; Br15 on C14 axial | 0.05

**CO/C(=C/c1ncon1)[C@@H]1CCS[C@H](Br)C1**

- 1: C1-O2-C3-C4 0°; C3-C4-C5-N6 -167°; O2-C3-C10-C11 87°; C3 on C10 equatorial; Br15 on C14 equatorial | 0.00
- 2: C1-O2-C3-C4 -1°; C3-C4-C5-N6 -10°; O2-C3-C10-C11 43°; C3 on C10 equatorial; Br15 on C14 equatorial | 0.06
- 3: C1-O2-C3-C4 0°; C3-C4-C5-N6 4°; O2-C3-C10-C11 67°; C3 on C10 equatorial; Br15 on C14 equatorial | 0.14
- 4: C1-O2-C3-C4 1°; C3-C4-C5-N6 10°; O2-C3-C10-C11 82°; C3 on C10 equatorial; Br15 on C14 equatorial | 0.16

**CO/C(=C\c1ncon1)[C@@H]1CCS[C@@H](Br)C1**

- 1: C1-O2-C3-C4 -22°; C3-C4-C5-N6 151°; O2-C3-C10-C11 63°; C3 on C10 equatorial; Br15 on C14 axial | 0.00
- 2: C1-O2-C3-C4 -26°; C3-C4-C5-N6 -30°; O2-C3-C10-C11 60°; C3 on C10 equatorial; Br15 on C14 axial | 0.52
- 3: C1-O2-C3-C4 -94°; C3-C4-C5-N6 -167°; O2-C3-C10-C11 -172°; C3 on C10 equatorial; Br15 on C14 axial | 1.09
- 4: C1-O2-C3-C4 69°; C3-C4-C5-N6 176°; O2-C3-C10-C11 60°; C3 on C10 equatorial; Br15 on C14 axial | 1.33
- 5: C1-O2-C3-C4 67°; C3-C4-C5-N6 7°; O2-C3-C10-C11 61°; C3 on C10 equatorial; Br15 on C14 axial | 1.41

**CO/C(=C\c1ncon1)[C@@H]1CCS[C@H](Br)C1**

- 1: C1-O2-C3-C4 -24°; C3-C4-C5-N6 155°; O2-C3-C10-C11 63°; C3 on C10 equatorial; Br15 on C14 equatorial | 0.00
- 2: C1-O2-C3-C4 27°; C3-C4-C5-N6 27°; O2-C3-C10-C11 62°; C3 on C10 equatorial; Br15 on C14 equatorial | 0.56
- 3: C1-O2-C3-C4 -65°; C3-C4-C5-N6 -7°; O2-C3-C10-C11 61°; C3 on C10 equatorial; Br15 on C14 equatorial | 1.36
- 4: C1-O2-C3-C4 70°; C3-C4-C5-N6 177°; O2-C3-C10-C11 62°; C3 on C10 equatorial; Br15 on C14 equatorial | 1.43
- 5: C1-O2-C3-C4 65°; C3-C4-C5-N6 8°; O2-C3-C10-C11 62°; C3 on C10 equatorial; Br15 on C14 equatorial | 1.56